# Conformers of C=C[C@@H](C#CC)N/C=C/C#N, calculated (gas phase, atoms numbered as in the SMILES, hydrogens last, ±0.1 kcal/mol)

conformer: shape | relative energy (kcal/mol)
1: C1-C2-C3-C4 114°; C2-C3-N7-C8 79°; C3-N7-C8-C9 -10° | 0.00
2: C1-C2-C3-C4 -141°; C2-C3-N7-C8 169°; C3-N7-C8-C9 -10° | 0.32
3: C1-C2-C3-C4 0°; C2-C3-N7-C8 162°; C3-N7-C8-C9 154° | 0.39
4: C1-C2-C3-C4 125°; C2-C3-N7-C8 167°; C3-N7-C8-C9 12° | 0.51
5: C1-C2-C3-C4 1°; C2-C3-N7-C8 -63°; C3-N7-C8-C9 -154° | 0.70